Enthalpies of isomers, computed (isolated molecules, 298.15 K, ±0.012 eV)

**C6H8F3NO2**

{"isomer": "NC(=O)[C@@H]1C[C@@H](C(F)(F)F)CO1", "delta_h_relative_to_the_lowest_isomer_listed_ev": 0.000}
{"isomer": "NC(=O)[C@@H]1C[C@H](C(F)(F)F)CO1", "delta_h_relative_to_the_lowest_isomer_listed_ev": 0.004}

**C2H3ClO**

{"isomer": "acetyl chloride (CC(=O)Cl)", "delta_h_relative_to_the_lowest_isomer_listed_ev": 0.000}
{"isomer": "O=CCCl", "delta_h_relative_to_the_lowest_isomer_listed_ev": 0.682}
{"isomer": "O/C=C\\Cl", "delta_h_relative_to_the_lowest_isomer_listed_ev": 0.874}
{"isomer": "Cl[C@@H]1CO1", "delta_h_relative_to_the_lowest_isomer_listed_ev": 1.604}

**C8H15NO3**

{"isomer": "OC[C@@H]1N[C@H]2OCCC[C@H]2CO1", "delta_h_relative_to_the_lowest_isomer_listed_ev": 0.000}
{"isomer": "OC[C@@H]1N[C@@H]2OCCC[C@H]2CO1", "delta_h_relative_to_the_lowest_isomer_listed_ev": 0.075}
{"isomer": "OC[C@@H]1N[C@H]2OCCC[C@@H]2CO1", "delta_h_relative_to_the_lowest_isomer_listed_ev": 0.147}
{"isomer": "OC[C@@H]1N[C@@H]2OCCC[C@@H]2CO1", "delta_h_relative_to_the_lowest_isomer_listed_ev": 0.157}

**C6H9NO2**

{"isomer": "CC(C)OC(=O)CC#N", "delta_h_relative_to_the_lowest_isomer_listed_ev": 0.000}
{"isomer": "CCCOC(=O)CC#N", "delta_h_relative_to_the_lowest_isomer_listed_ev": 0.166}
{"isomer": "CCCC(=O)OCC#N", "delta_h_relative_to_the_lowest_isomer_listed_ev": 0.280}
{"isomer": "CC#CCNC(=O)CO", "delta_h_relative_to_the_lowest_isomer_listed_ev": 1.540}
{"isomer": "C#CCCOC(=O)CN", "delta_h_relative_to_the_lowest_isomer_listed_ev": 1.743}
{"isomer": "C#CCC(=O)OCCN", "delta_h_relative_to_the_lowest_isomer_listed_ev": 1.839}
{"isomer": "C#CCOC(=O)CCN", "delta_h_relative_to_the_lowest_isomer_listed_ev": 1.855}
{"isomer": "C#CCC(=O)NCOC", "delta_h_relative_to_the_lowest_isomer_listed_ev": 1.930}

**C14H13ClFN7O**

{"isomer": "CN(C)c1nc(F)c2cc(/C=N/[C@@]3(C#N)CNCO3)nnc2c1Cl", "delta_h_relative_to_the_lowest_isomer_listed_ev": 0.000}
{"isomer": "CN(C)c1nc(F)c2cc(/C=N\\[C@@]3(C#N)CNCO3)nnc2c1Cl", "delta_h_relative_to_the_lowest_isomer_listed_ev": 0.277}

**C6H6O3**

{"isomer": "C#C[C@@H](C=O)CC(=O)O", "delta_h_relative_to_the_lowest_isomer_listed_ev": 0.000}
{"isomer": "COc1cocc1C=O", "delta_h_relative_to_the_lowest_isomer_listed_ev": 0.165}
{"isomer": "c1coc([C@@H]2COO2)c1", "delta_h_relative_to_the_lowest_isomer_listed_ev": 2.934}